Geometry (calculated, isolated molecules, Å, at the energy minimum):

27
C8H17OP
H -1.5671 -2.3371 -0.2128
C 0.8162 -0.9725 0.4511
H -2.3394 -1.1663 -2.2622
C 1.8982 1.4193 2.7426
H -2.4573 -2.9298 -2.3958
H -1.5403 0.1947 0.0061
H -0.8506 3.2148 0.8730
C -0.9058 -2.2394 -1.0784
H 2.6071 1.8660 2.0430
H 0.2692 -1.4488 1.2682
C -1.7584 -2.0927 -2.3192
H 0.6969 -0.9671 -1.7204
H -1.4199 -1.9471 -4.2355
H 2.2237 0.4063 2.9785
C 0.5742 0.5581 0.4456
H -0.3283 -3.1636 -1.1554
H -0.7385 1.0276 -1.3462
C -0.5988 0.3137 -0.5369
C 0.0221 -1.0628 -0.8699
H 1.3963 1.0728 -0.0602
O -0.8896 -2.0642 -3.4467
C 0.0554 3.1043 1.4688
H 1.8465 -1.3223 0.4570
H -0.0252 3.7710 2.3268
H 1.9001 1.9959 3.6669
H 0.9150 3.4043 0.8664
P 0.1983 1.3650 2.0455

Structure: CP(C)[C@H]1C[C@@H](CCO)C1

34
C9H21N2OP
H 2.2229 0.2094 2.7613
C -1.0761 0.1181 -3.2023
H -1.3303 1.8557 0.8642
C -1.4552 0.9387 0.2700
C -0.4800 -0.4143 2.1513
C 2.0146 -0.7472 2.2757
H 1.7701 0.3763 -2.6406
H 0.7230 -1.5021 0.7610
H -4.3822 0.9735 0.0235
H -0.6436 -1.2780 2.7990
C 0.9932 0.5984 0.4133
C 1.4521 -0.6384 -2.3906
H 1.9393 0.5108 -0.1159
H -2.5802 -0.0289 1.8112
N -2.6028 1.0892 -0.6226
H -0.6437 1.0986 -3.4158
P -0.2750 -0.6867 -1.7560
C -0.1804 0.7519 -0.5623
C 0.8116 -0.5858 1.3591
H -0.3767 0.4581 2.8066
H -2.3922 1.8495 -1.2628
C -1.6794 -0.2216 1.2287
H -1.8476 -1.1279 0.6426
H 2.1473 -1.0579 -1.6655
H 1.7662 -1.4627 3.0689
H 4.0265 -1.0979 2.0854
H -0.9291 -0.5213 -4.0730
H -2.1444 0.2190 -3.0286
H -0.0150 1.6548 -1.1647
N 3.1994 -1.1291 1.5056
O -3.6907 1.6245 0.1553
H 1.0562 1.5089 1.0213
H 3.1069 -2.0859 1.1888
H 1.4955 -1.2497 -3.2921

Structure: CP(C)[C@@H]1C[C@@H](CN)CC[C@@H]1NO

36
C14H17BrNOPS
O 3.9563 0.7482 2.2422
H -0.0236 -2.0203 0.6568
C 3.5947 -0.3855 1.5652
S -2.1250 -2.0715 -3.3344
H -4.5088 -1.6573 -2.9129
H -3.6083 1.2245 1.2706
H 0.6222 -2.6911 -1.7712
H 2.4028 1.9786 -0.3636
H 0.4919 -0.4584 1.2707
C -3.5248 -1.5384 -2.4873
H -2.0468 -0.7405 1.0445
C 2.3521 -1.0316 -0.5749
C 0.8709 -0.7623 -0.8351
P -1.4197 1.4470 0.1786
H 0.2008 1.6689 2.0024
C 2.8651 1.3551 0.3815
H 3.8795 -1.3132 2.0263
C 0.0207 -0.9514 0.4204
C -3.2161 1.7467 0.3961
H 2.4846 -2.0568 -0.2186
H -1.1219 2.8196 2.1400
C 0.3407 -1.6498 -1.9609
H -1.3801 1.1340 2.6244
C -1.4045 -0.4243 0.2171
H -3.3775 2.8177 0.5172
Br 3.8182 3.4783 2.1632
H -3.7570 1.4055 -0.4832
C -0.8780 1.7834 1.9043
N -3.3009 -0.9963 -1.3274
C 3.4980 1.7790 1.5007
H 0.7980 -1.3658 -2.9107
C -1.9484 -0.9883 -1.0586
C 2.9326 -0.0824 0.4227
C -1.1501 -1.5282 -2.0290
H 0.7649 0.2782 -1.1577
H 2.8972 -0.9511 -1.5194

Structure: CP(C)[C@@H]1C[C@@H](Cc2coc(Br)c2)Cc2scnc21

39
C12H19FN3O2PS
H -0.1016 -3.4592 0.3540
H 1.4632 -0.0087 -3.7459
N -0.5218 2.8964 0.7367
C 0.1112 -2.6542 -2.9499
H 1.7126 4.6713 2.2620
H -2.0336 3.5320 -0.9340
C 0.4667 2.9659 1.6712
H 1.6212 -3.3842 0.0294
N -0.7163 4.0867 0.1166
O -2.5913 2.7799 -1.2188
H -0.0072 -3.6382 -2.4954
H 1.1113 -0.7112 0.1148
H 0.4475 -1.6560 3.7102
F 2.4387 -2.3009 2.0523
H 0.4731 -2.8026 -3.9668
H 1.6254 0.7196 -2.1526
C 0.7801 -2.8219 0.4421
C 0.3201 -1.5503 2.6345
H 0.9609 -3.5981 2.4287
H 0.0197 0.2664 -2.7627
P 1.3685 -1.6885 -2.0182
N -2.2136 1.6727 -0.4824
H -2.5957 -0.3647 0.6777
C 1.0709 -0.0214 -2.7291
H -1.1205 -0.4362 -1.2174
H 0.7381 2.1067 2.2539
C 0.1611 4.9084 0.6702
C -1.5324 -0.5436 0.8352
H 0.2050 5.9325 0.3432
H 0.7234 -0.5796 2.3517
C -0.9331 -1.1557 -0.4206
C 0.9313 4.2563 1.6531
H -0.8600 -2.1607 -2.9940
H -1.5194 -2.0460 -0.6555
C -1.2865 1.7728 0.3824
S -1.4586 -1.5331 2.3363
C 0.5491 -1.5270 -0.3534
O -0.8945 0.7178 1.1243
C 1.0873 -2.6434 1.9160

Structure: CP(C)[C@@H]1C[C@@H](F)CS[C@@H](O/C(=N/O)n2cccn2)C1

39
C12H19FN3O2PS
C -0.3425 -1.3434 -1.3426
C 0.2428 2.9327 3.6387
H -1.2098 1.8980 -2.2633
C -0.1584 2.4349 4.8503
C -0.3840 1.8185 -1.5562
H 2.7992 3.8201 -0.0863
H 1.0772 -1.0044 -2.9392
H -1.0797 -3.8141 0.3916
H 0.0174 0.3059 5.5507
O 1.3770 0.8195 0.9490
H -1.5594 -4.1469 -3.5704
N 0.7381 0.7279 3.6516
C 1.3798 1.9306 1.6861
O 2.3653 2.9702 0.0156
N 0.7715 1.8860 2.9484
C 0.4150 -1.1269 -0.0330
H -2.4159 -3.2715 -0.6464
C -1.3152 -3.1190 -3.3036
H 0.0652 2.7992 -1.4212
C 0.6749 0.8918 -2.1174
H -1.6732 -4.8649 -0.8851
C 0.1721 1.0624 4.8009
H -2.2432 -2.5691 -3.1343
H -0.6312 2.9746 5.6499
N 1.9346 3.0274 1.3473
C 0.1003 0.1759 0.7297
H -1.3955 -1.0961 -1.1849
H 1.4894 -1.1472 -0.2207
H 0.2042 3.9129 3.2013
F 1.1303 1.5061 -3.2896
H -0.3336 -0.0601 1.7007
H -0.5382 -0.4029 -3.2839
H -0.7835 -2.6755 -4.1435
C 0.2125 -0.4989 -2.4977
H 1.5274 0.8597 -1.4417
P -0.2482 -3.1396 -1.8072
C -1.4759 -3.8258 -0.6227
S -1.1166 1.3019 0.0266
H 0.2093 -1.9498 0.6526

Structure: CP(C)[C@@H]1C[C@@H](F)CS[C@H](O/C(=N\O)n2cccn2)C1

22
C6H12FPS2
C -0.0758 -1.4714 2.2283
H 2.2244 2.3616 -1.5662
H -1.0539 -3.2973 -0.8226
H -1.3638 0.3012 0.5523
H -0.5551 3.0424 -2.2185
F -1.3648 -1.1646 2.6567
C 0.4778 -0.2569 1.5043
C -0.3162 0.1624 0.2694
H -2.0209 -2.1892 0.1621
C -0.8336 2.0984 -1.7512
H 2.5566 1.0707 -0.4188
H 0.5181 -1.6838 3.1170
H 1.5141 -0.4638 1.2345
S -0.0761 -3.0046 1.2984
H 0.4688 0.5707 2.2184
P 0.2496 1.8390 -0.2944
C 1.8297 1.4389 -1.1416
S -0.2591 -1.0856 -1.0431
H 1.7148 0.7027 -1.9361
C -1.0089 -2.4497 -0.1422
H -1.8683 2.1808 -1.4207
H -0.7576 1.2980 -2.4857

Structure: CP(C)[C@@H]1C[C@@H](F)SCS1